Bond dissociation enthalpies, calculated (gas phase, 298.15 K, some bonds left out, ±2 kJ/mol)

**CC(N)C(=O)NCO**

bond: radicals formed, bond dissociation enthalpy (kJ/mol)
- C-C: methyl radical ([CH3]) + N[CH]C(=O)NCO, 322
- C-H: C[C](N)C(=O)NCO + hydrogen atom ([H]), 343
- C-N: C[CH]C(=O)NCO + amino radical ([NH2]), 343
- C-C: C[CH]N + O=[C]NCO, 352
- C-H: CC(N)C(=O)N[CH]O + hydrogen atom ([H]), 385
- C-O: [CH2]NC(=O)C(C)N + hydroxyl radical ([OH]), 387
- C-N: CC(N)[C]=O + [NH]CO, 415
- C-N: CC(N)C([NH])=O + [CH2]O, 419
- N-H: CC([NH])C(=O)NCO + hydrogen atom ([H]), 421
- C-H: [CH2]C(N)C(=O)NCO + hydrogen atom ([H]), 429
- O-H: CC(N)C(=O)NC[O] + hydrogen atom ([H]), 450
- N-H: CC(N)C(=O)[N]CO + hydrogen atom ([H]), 467

**CCC(N)C(=O)NCBr**

- C-Br: [CH2]NC(=O)C(N)CC + bromine atom ([Br]), 270
- C-C: ethyl radical ([CH2]C) + N[CH]C(=O)NCBr, 322
- C-N: CC[CH]C(=O)NCBr + amino radical ([NH2]), 346
- C-H: CC[C](N)C(=O)NCBr + hydrogen atom ([H]), 356
- C-C: CC[CH]N + O=[C]NCBr, 357
- C-C: methyl radical ([CH3]) + [CH2]C(N)C(=O)NCBr, 378
- C-H: CCC(N)C(=O)N[CH]Br + hydrogen atom ([H]), 401
- C-N: CCC(N)C([NH])=O + [CH2]Br, 412
- C-N: CCC(N)[C]=O + [NH]CBr, 412
- C-H: C[CH]C(N)C(=O)NCBr + hydrogen atom ([H]), 417
- N-H: CCC([NH])C(=O)NCBr + hydrogen atom ([H]), 420
- C-H: [CH2]CC(N)C(=O)NCBr + hydrogen atom ([H]), 423
- N-H: CCC(N)C(=O)[N]CBr + hydrogen atom ([H]), 465

**CCC(N)C(=O)NCC(=O)O**

- C-C: ethyl radical ([CH2]C) + N[CH]C(=O)NCC(=O)O, 322
- C-N: CC[CH]C(=O)NCC(=O)O + amino radical ([NH2]), 346
- C-H: CCC(N)C(=O)N[CH]C(=O)O + hydrogen atom ([H]), 351
- C-C: CC[CH]N + O=[C]NCC(=O)O, 352
- C-H: CC[C](N)C(=O)NCC(=O)O + hydrogen atom ([H]), 358
- C-C: [CH2]NC(=O)C(N)CC + O=[C]O, 359
- C-C: methyl radical ([CH3]) + [CH2]C(N)C(=O)NCC(=O)O, 379
- C-N: CCC(N)C([NH])=O + [CH2]C(=O)O, 393
- C-N: CCC(N)[C]=O + [NH]CC(=O)O, 412
- C-H: C[CH]C(N)C(=O)NCC(=O)O + hydrogen atom ([H]), 418
- C-H: [CH2]CC(N)C(=O)NCC(=O)O + hydrogen atom ([H]), 423
- N-H: CCC([NH])C(=O)NCC(=O)O + hydrogen atom ([H]), 423
- N-H: CCC(N)C(=O)[N]CC(=O)O + hydrogen atom ([H]), 461
- C-O: CCC(N)C(=O)NC[C]=O + hydroxyl radical ([OH]), 461

**CCC(N)C(=O)NCC(C)(C)C**

- C-C: ethyl radical ([CH2]C) + CC(C)(C)CNC(=O)[CH]N, 319
- C-C: [CH2]NC(=O)C(N)CC + tert-butyl radical (C[C](C)C), 340
- C-N: CC[CH]C(=O)NCC(C)(C)C + amino radical ([NH2]), 347
- C-C: CC[CH]N + CC(C)(C)CN[C]=O, 348
- C-H: CC[C](N)C(=O)NCC(C)(C)C + hydrogen atom ([H]), 348
- C-C: CCC(N)C(=O)NC[C](C)C + methyl radical ([CH3]), 370
- C-C: methyl radical ([CH3]) + [CH2]C(N)C(=O)NCC(C)(C)C, 376
- C-H: CCC(N)C(=O)N[CH]C(C)(C)C + hydrogen atom ([H]), 394
- C-H: C[CH]C(N)C(=O)NCC(C)(C)C + hydrogen atom ([H]), 410
- C-N: CCC(N)[C]=O + CC(C)(C)C[NH], 411
- C-N: CCC(N)C([NH])=O + [CH2]C(C)(C)C, 416
- N-H: CCC([NH])C(=O)NCC(C)(C)C + hydrogen atom ([H]), 419
- C-H: [CH2]CC(N)C(=O)NCC(C)(C)C + hydrogen atom ([H]), 421
- C-H: [CH2]C(C)(C)CNC(=O)C(N)CC + hydrogen atom ([H]), 428
- N-H: CCC(N)C(=O)[N]CC(C)(C)C + hydrogen atom ([H]), 453

**CCC(N)C(=O)NCC(C)=O**

- C-C: ethyl radical ([CH2]C) + CC(=O)CNC(=O)[CH]N, 302
- C-C: [CH2]NC(=O)C(N)CC + acetyl radical (C[C]=O), 323
- C-H: CCC(N)C(=O)N[CH]C(C)=O + hydrogen atom ([H]), 339
- C-N: CC[CH]C(=O)NCC(C)=O + amino radical ([NH2]), 342
- C-C: CC[CH]N + CC(=O)CN[C]=O, 347
- C-H: CC[C](N)C(=O)NCC(C)=O + hydrogen atom ([H]), 350
- C-C: CCC(N)C(=O)NC[C]=O + methyl radical ([CH3]), 360
- C-C: methyl radical ([CH3]) + [CH2]C(N)C(=O)NCC(C)=O, 376
- C-N: CCC(N)C([NH])=O + [CH2]C(C)=O, 388
- C-H: [CH2]C(=O)CNC(=O)C(N)CC + hydrogen atom ([H]), 403
- C-N: CCC(N)[C]=O + CC(=O)C[NH], 411
- C-H: C[CH]C(N)C(=O)NCC(C)=O + hydrogen atom ([H]), 418
- N-H: CCC([NH])C(=O)NCC(C)=O + hydrogen atom ([H]), 420
- C-H: [CH2]CC(N)C(=O)NCC(C)=O + hydrogen atom ([H]), 421
- N-H: CCC(N)C(=O)[N]CC(C)=O + hydrogen atom ([H]), 462

**CCC(N)C(=O)NCC(F)(F)F**

- C-C: ethyl radical ([CH2]C) + N[CH]C(=O)NCC(F)(F)F, 324
- C-N: CC[CH]C(=O)NCC(F)(F)F + amino radical ([NH2]), 348
- C-C: CC[CH]N + O=[C]NCC(F)(F)F, 356
- C-H: CC[C](N)C(=O)NCC(F)(F)F + hydrogen atom ([H]), 357
- C-C: methyl radical ([CH3]) + [CH2]C(N)C(=O)NCC(F)(F)F, 377
- C-C: [CH2]NC(=O)C(N)CC + F[C](F)F, 388
- C-H: CCC(N)C(=O)N[CH]C(F)(F)F + hydrogen atom ([H]), 395
- C-N: CCC(N)[C]=O + [NH]CC(F)(F)F, 415
- C-N: CCC(N)C([NH])=O + [CH2]C(F)(F)F, 416
- C-H: C[CH]C(N)C(=O)NCC(F)(F)F + hydrogen atom ([H]), 416
- N-H: CCC([NH])C(=O)NCC(F)(F)F + hydrogen atom ([H]), 419
- C-H: [CH2]CC(N)C(=O)NCC(F)(F)F + hydrogen atom ([H]), 422
- N-H: CCC(N)C(=O)[N]CC(F)(F)F + hydrogen atom ([H]), 465
- C-F: CCC(N)C(=O)NC[C](F)F + fluorine atom ([F]), 536

**CCC(N)C(=O)NCC1CC1**

- C-C: ethyl radical ([CH2]C) + N[CH]C(=O)NCC1CC1, 306
- C-N: CC[CH]C(=O)NCC1CC1 + amino radical ([NH2]), 347
- C-C: CC[CH]N + O=[C]NCC1CC1, 347
- C-H: CC[C](N)C(=O)NCC1CC1 + hydrogen atom ([H]), 358
- C-C: methyl radical ([CH3]) + [CH2]C(N)C(=O)NCC1CC1, 376
- C-H: CCC(N)C(=O)N[CH]C1CC1 + hydrogen atom ([H]), 383
- C-C: [CH2]NC(=O)C(N)CC + [CH]1CC1, 385
- C-N: CCC(N)C([NH])=O + [CH2]C1CC1, 399
- C-N: CCC(N)[C]=O + [NH]CC1CC1, 410
- C-H: C[CH]C(N)C(=O)NCC1CC1 + hydrogen atom ([H]), 412
- N-H: CCC([NH])C(=O)NCC1CC1 + hydrogen atom ([H]), 419
- C-H: [CH2]CC(N)C(=O)NCC1CC1 + hydrogen atom ([H]), 421
- C-H: CCC(N)C(=O)NC[C]1CC1 + hydrogen atom ([H]), 447
- C-H: CCC(N)C(=O)NCC1[CH]C1 + hydrogen atom ([H]), 456
- N-H: CCC(N)C(=O)[N]CC1CC1 + hydrogen atom ([H]), 460

**CCC(N)C(=O)NCCC(=O)O**

- C-C: ethyl radical ([CH2]C) + N[CH]C(=O)NCCC(=O)O, 302
- C-C: [CH2]NC(=O)C(N)CC + [CH2]C(=O)O, 338
- C-H: CC[C](N)C(=O)NCCC(=O)O + hydrogen atom ([H]), 343
- C-N: CC[CH]C(=O)NCCC(=O)O + amino radical ([NH2]), 343
- C-C: CC[CH]N + O=[C]NCCC(=O)O, 347
- C-C: methyl radical ([CH3]) + [CH2]C(N)C(=O)NCCC(=O)O, 376
- C-H: CCC(N)C(=O)N[CH]CC(=O)O + hydrogen atom ([H]), 397
- C-C: [CH2]CNC(=O)C(N)CC + O=[C]O, 399
- C-H: CCC(N)C(=O)NC[CH]C(=O)O + hydrogen atom ([H]), 405
- C-H: C[CH]C(N)C(=O)NCCC(=O)O + hydrogen atom ([H]), 415
- C-N: CCC(N)C([NH])=O + [CH2]CC(=O)O, 416
- C-N: CCC(N)[C]=O + [NH]CCC(=O)O, 416
- N-H: CCC([NH])C(=O)NCCC(=O)O + hydrogen atom ([H]), 419
- C-H: [CH2]CC(N)C(=O)NCCC(=O)O + hydrogen atom ([H]), 422
- C-O: CCC(N)C(=O)NCC[C]=O + hydroxyl radical ([OH]), 459
- O-H: CCC(N)C(=O)NCCC([O])=O + hydrogen atom ([H]), 461
- N-H: CCC(N)C(=O)[N]CCC(=O)O + hydrogen atom ([H]), 464